**Calculated conformers of CC[C@@H](N)CCc1ccccc1 (gas phase, atoms numbered as in the SMILES, hydrogens last, ±0.4 kJ/mol)**

conformer: shape | ΔE (kJ/mol)
1: C1-C2-C3-N4 60°; C2-C3-N4-H19 -61°; C2-C3-C5-C6 173°; C3-C5-C6-C7 -62°; C5-C6-C7-C8 -79° | 0.00
2: C1-C2-C3-N4 170°; C2-C3-N4-H19 -55°; C2-C3-C5-C6 176°; C3-C5-C6-C7 -63°; C5-C6-C7-C8 -79° | 1.42
3: C1-C2-C3-N4 61°; C2-C3-N4-H19 55°; C2-C3-C5-C6 171°; C3-C5-C6-C7 178°; C5-C6-C7-C8 91° | 3.15
4: C1-C2-C3-N4 -179°; C2-C3-N4-H19 -171°; C2-C3-C5-C6 -55°; C3-C5-C6-C7 -176°; C5-C6-C7-C8 88° | 4.15
5: C1-C2-C3-N4 175°; C2-C3-N4-H19 -52°; C2-C3-C5-C6 -179°; C3-C5-C6-C7 -177°; C5-C6-C7-C8 98° | 4.22